Conformers of NC(=O)C(=O)CCC(=O)CO, computed (gas phase, atoms numbered as in the SMILES, hydrogens last, ±0.4 kJ/mol)

conformer,shape,energy above the lowest (kJ/mol)
1,H12-N1-C2-O3 -179°; N1-C2-C4-O5 -4°; C2-C4-C6-C7 -179°; C4-C6-C7-C8 64°; C6-C7-C8-O9 28°; hydrogen bond O11-H···O9 2.04 Å,0.0
2,H12-N1-C2-O3 0°; N1-C2-C4-O5 -12°; C2-C4-C6-C7 -47°; C4-C6-C7-C8 -47°; C6-C7-C8-O9 21°; hydrogen bond O11-H···O9 2.03 Å,5.2
3,H12-N1-C2-O3 -180°; N1-C2-C4-O5 0°; C2-C4-C6-C7 -179°; C4-C6-C7-C8 178°; C6-C7-C8-O9 -1°; hydrogen bond O11-H···O9 2.02 Å,6.6
4,H12-N1-C2-O3 180°; N1-C2-C4-O5 2°; C2-C4-C6-C7 -73°; C4-C6-C7-C8 -178°; C6-C7-C8-O9 2°; hydrogen bond O11-H···O9 2.03 Å,8.6